Bond dissociation enthalpies, computed (isolated molecules, 298.15 K, from a machine-learned potential, ±2 kJ/mol)

Cc1ccc(C2CSCS2)cc1

| bond | radicals formed | bond dissociation enthalpy (kJ/mol) |
| --- | --- | --- |
| C-C | [CH3] (methyl radical) + [c]1ccc(C2CSCS2)cc1 | 433.4 |
| C-C | Cc1cc[c]cc1 + [CH]1CSCS1 | 395.3 |
| C-H | [CH2]c1ccc(C2CSCS2)cc1 + [H] (hydrogen atom) | 373.5 |
| C-H | Cc1[c]cc(C2CSCS2)cc1 + [H] (hydrogen atom) | 470.8 |
| C-H | Cc1c[c]c(C2CSCS2)cc1 + [H] (hydrogen atom) | 471.1 |
| C-H | Cc1ccc([C]2CSCS2)cc1 + [H] (hydrogen atom) | 341.4 |
| C-H | Cc1ccc(C2[CH]SCS2)cc1 + [H] (hydrogen atom) | 380.8 |
| C-H | Cc1ccc(C2CS[CH]S2)cc1 + [H] (hydrogen atom) | 361.7 |

C=CC1CCC(=O)C(F)C1

| bond | radicals formed | bond dissociation enthalpy (kJ/mol) |
| --- | --- | --- |
| C-C | [CH]=C (vinyl radical) + O=C1CC[CH]CC1F | 419.1 |
| C-F | C=CC1C[CH]C(=O)CC1 + [F] (fluorine atom) | 430.9 |
| C-H | [CH]=CC1CCC(=O)C(F)C1 + [H] (hydrogen atom) | 465.3 |
| C-H | C=[C]C1CCC(=O)C(F)C1 + [H] (hydrogen atom) | 453.4 |
| C-H | C=C[C]1CCC(=O)C(F)C1 + [H] (hydrogen atom) | 353.1 |
| C-H | C=CC1[CH]CC(=O)C(F)C1 + [H] (hydrogen atom) | 416.0 |
| C-H | C=CC1C[CH]C(=O)C(F)C1 + [H] (hydrogen atom) | 387.6 |
| C-H | C=CC1CCC(=O)[C](F)C1 + [H] (hydrogen atom) | 370.2 |
| C-H | C=CC1[CH]C(F)C(=O)CC1 + [H] (hydrogen atom) | 418.1 |

CC(=O)Oc1cccc(OCCO)c1

| bond | radicals formed | bond dissociation enthalpy (kJ/mol) |
| --- | --- | --- |
| C-C | [CH3] (methyl radical) + O=[C]Oc1cccc(OCCO)c1 | 389.4 |
| C-O | C[C]=O (acetyl radical) + [O]c1cccc(OCCO)c1 | 314.5 |
| C-O | CC([O])=O + OCCOc1c[c]ccc1 | 417.9 |
| C-O | CC(=O)Oc1c[c]ccc1 + [O]CCO | 428.7 |
| C-O | CC(=O)Oc1cccc([O])c1 + [CH2]CO | 288.0 |
| C-C | [CH2]Oc1cccc(OC(C)=O)c1 + [CH2]O | 360.6 |
| C-O | [CH2]COc1cccc(OC(C)=O)c1 + [OH] (hydroxyl radical) | 401.5 |
| C-H | [CH2]C(=O)Oc1cccc(OCCO)c1 + [H] (hydrogen atom) | 412.4 |
| C-H | CC(=O)Oc1[c]ccc(OCCO)c1 + [H] (hydrogen atom) | 481.0 |
| C-H | CC(=O)Oc1c[c]cc(OCCO)c1 + [H] (hydrogen atom) | 473.0 |
| C-H | CC(=O)Oc1cc[c]c(OCCO)c1 + [H] (hydrogen atom) | 475.4 |
| C-H | CC(=O)Oc1cccc(O[CH]CO)c1 + [H] (hydrogen atom) | 406.9 |
| C-H | CC(=O)Oc1cccc(OC[CH]O)c1 + [H] (hydrogen atom) | 400.7 |
| O-H | CC(=O)Oc1cccc(OCC[O])c1 + [H] (hydrogen atom) | 448.0 |
| C-H | CC(=O)Oc1[c]c(OCCO)ccc1 + [H] (hydrogen atom) | 471.6 |